Calculated positions (nm), relaxed molecules. Atoms in the order of the SMILES, hydrogens last

O=C1[C@@H](OC(F)(F)F)CC[C@@H]1F

18
O=C1[C@@H](OC(F)(F)F)CC[C@@H]1F
O -0.1048 0.0228 0.2297
C -0.0225 0.0242 0.1427
C -0.0413 -0.0275 -0.0002
O -0.1683 0.0143 -0.0483
C -0.2264 -0.0684 -0.1366
F -0.1498 -0.0895 -0.2445
F -0.3399 -0.0140 -0.1756
F -0.2523 -0.1885 -0.0845
C 0.0786 0.0282 -0.0758
C 0.1899 0.0249 0.0298
C 0.1204 0.0776 0.1540
F 0.1793 0.0381 0.2714
H -0.0370 -0.1366 0.0047
H 0.0568 0.1309 -0.1054
H 0.1026 -0.0286 -0.1652
H 0.2217 -0.0778 0.0487
H 0.2772 0.0831 0.0018
H 0.1158 0.1868 0.1533

O[C@@H](S)/C=C/c1ccc(C(F)(F)F)cc1

24
O[C@@H](S)/C=C/c1ccc(C(F)(F)F)cc1
O -0.2177 -0.3511 -0.0825
C -0.1726 -0.3364 0.0495
S -0.0641 -0.4738 0.1024
C -0.1034 -0.2053 0.0652
C -0.0799 -0.1214 -0.0362
C -0.0116 0.0079 -0.0245
C -0.0244 0.1004 -0.1285
C 0.0355 0.2253 -0.1211
C 0.1103 0.2591 -0.0089
C 0.1781 0.3926 -0.0032
F 0.2081 0.4286 0.1220
F 0.2930 0.3932 -0.0724
F 0.1016 0.4894 -0.0553
C 0.1259 0.1677 0.0948
C 0.0656 0.0432 0.0867
H -0.2436 -0.4427 -0.0943
H -0.2556 -0.3429 0.1205
H 0.0381 -0.4401 0.0227
H -0.0730 -0.1820 0.1664
H -0.1157 -0.1484 -0.1346
H -0.0830 0.0742 -0.2155
H 0.0237 0.2963 -0.2016
H 0.1851 0.1939 0.1813
H 0.0799 -0.0275 0.1672

CC(=O)CC[C@@H](C(=O)O)c1ccco1

26
CC(=O)CC[C@@H](C(=O)O)c1ccco1
C 0.1545 -0.2636 -0.1294
C 0.1635 -0.1146 -0.1103
O 0.2567 -0.0631 -0.0522
C 0.0498 -0.0329 -0.1676
C 0.0469 0.1119 -0.1216
C 0.0350 0.1255 0.0306
C 0.0122 0.2703 0.0691
O 0.0053 0.3627 -0.0074
O 0.0024 0.2852 0.2026
C -0.0702 0.0373 0.0878
C -0.0665 -0.0703 0.1701
C -0.2016 -0.1168 0.1820
C -0.2765 -0.0337 0.1057
O -0.1981 0.0609 0.0468
H 0.0728 -0.3018 -0.0678
H 0.2476 -0.3108 -0.0997
H 0.1307 -0.2880 -0.2328
H 0.0594 -0.0373 -0.2765
H -0.0440 -0.0839 -0.1441
H -0.0373 0.1629 -0.1682
H 0.1373 0.1635 -0.1536
H 0.1290 0.0954 0.0769
H -0.0110 0.3795 0.2184
H 0.0216 -0.1106 0.2170
H -0.2378 -0.2000 0.2398
H -0.3815 -0.0278 0.0839

CC(C)CC[C@@H](Br)[C@@H]1CO1

25
CC(C)CC[C@@H](Br)[C@@H]1CO1
C -0.0077 -0.2560 -0.1121
C 0.0408 -0.2036 0.0226
C 0.1613 -0.2842 0.0695
C 0.0761 -0.0551 0.0167
C -0.0428 0.0357 -0.0106
C -0.0095 0.1834 -0.0049
Br 0.1100 0.2338 -0.1519
C -0.1309 0.2704 -0.0150
C -0.1375 0.3978 0.0553
O -0.2042 0.2818 0.1072
H 0.0692 -0.2414 -0.1880
H -0.0983 -0.2057 -0.1458
H -0.0293 -0.3626 -0.1064
H -0.0396 -0.2164 0.0958
H 0.2435 -0.2745 -0.0017
H 0.1970 -0.2496 0.1666
H 0.1369 -0.3900 0.0780
H 0.1212 -0.0256 0.1120
H 0.1524 -0.0398 -0.0600
H -0.0878 0.0135 -0.1075
H -0.1197 0.0188 0.0656
H 0.0454 0.2079 0.0857
H -0.1920 0.2559 -0.1033
H -0.0515 0.4302 0.1127
H -0.2032 0.4756 0.0191

C=CCCOP(=O)(OC)OC

24
C=CCCOP(=O)(OC)OC
C -0.0044 -0.2551 0.1946
C -0.0253 -0.1347 0.2475
C 0.0621 -0.0159 0.2222
C -0.0146 0.1012 0.1639
O -0.0799 0.0650 0.0406
P -0.0002 0.0731 -0.0943
O 0.1417 0.0395 -0.0860
O -0.0325 0.2181 -0.1451
C 0.0374 0.2655 -0.2611
O -0.0858 -0.0163 -0.1910
C -0.0686 -0.1586 -0.1830
H 0.0796 -0.2731 0.1288
H -0.0700 -0.3382 0.2160
H -0.1107 -0.1195 0.3127
H 0.1436 -0.0422 0.1548
H 0.1061 0.0186 0.3163
H 0.0517 0.1860 0.1467
H -0.0951 0.1326 0.2301
H 0.0134 0.3708 -0.2706
H 0.1445 0.2520 -0.2483
H 0.0032 0.2117 -0.3494
H 0.0365 -0.1841 -0.1937
H -0.1263 -0.2010 -0.2645
H -0.1064 -0.1952 -0.0876

C/N=C(\CS)[C@@H]1CO1

17
C/N=C(\CS)[C@@H]1CO1
C -0.0484 -0.0852 0.2232
N 0.0565 -0.0599 0.1265
C 0.0281 -0.0310 0.0059
C -0.1094 -0.0233 -0.0551
S -0.1894 0.1379 -0.0280
C 0.1443 -0.0025 -0.0828
C 0.1387 0.0988 -0.1885
O 0.1313 -0.0402 -0.2203
H -0.0275 -0.1802 0.2722
H -0.1499 -0.0877 0.1832
H -0.0432 -0.0080 0.3001
H -0.1013 -0.0334 -0.1632
H -0.1735 -0.1029 -0.0186
H -0.1740 0.1410 0.1048
H 0.2398 -0.0258 -0.0376
H 0.2305 0.1476 -0.2181
H 0.0472 0.1547 -0.2039